**Conformers (calculated, isolated molecules, atoms numbered as in the SMILES, hydrogens last, ±0.004 eV)**

Oc1cc(-c2cccs2)no1

conformer	shape	energy above the lowest (eV)
1	H12-O1-C2-C3 -180°; C3-C4-C5-C6 0°	0.000
2	H12-O1-C2-C3 0°; C3-C4-C5-C6 0°	0.070
3	H12-O1-C2-C3 -1°; C3-C4-C5-C6 -180°	0.086

Oc1cc(C(F)(F)F)no1

conformer	shape	energy above the lowest (eV)
1	H11-O1-C2-C3 180°; C3-C4-C5-F6 1°	0.000
2	H11-O1-C2-C3 1°; C3-C4-C5-F6 120°	0.061

Oc1cc(C2CCC2)on1

conformer	shape	energy above the lowest (eV)
1	H11-O1-C2-C3 -180°; C3-C4-C5-C6 127°	0.000
2	H11-O1-C2-C3 -180°; C3-C4-C5-C6 52°	0.035
3	H11-O1-C2-C3 180°; C3-C4-C5-C6 100°	0.047
4	H11-O1-C2-C3 -180°; C3-C4-C5-C6 164°	0.098
5	H11-O1-C2-C3 0°; C3-C4-C5-C6 127°	0.163